Reaction energies, calculated (isolated molecules, 298.15 K, from a machine-learned potential, ±0.8 kcal/mol)

reaction: reaction enthalpy (kcal/mol) | Gibbs energy of reaction (kcal/mol)
COc1ccc(CSC(=O)CCC(=O)O)cc1 + methane, C ⇌ propionic acid, CCC(=O)O + COc1ccc(CSC(C)=O)cc1: 2.8 | -1.2
COc1ccc(CSC(=O)CCC(=O)O)cc1 + methylamine, CN ⇌ CNC(=O)CCC(=O)SCc1ccc(OC)cc1 + water, O: -8.9 | -7.5
COc1ccc(CSC(=O)CCC(=O)O)cc1 + nitric acid, O[N+](=O)[O-] ⇌ COc1ccc(CSC(=O)CCC(=O)O)cc1[N+](=O)[O-] + water, O: -25.1 | -22.9
COc1ccc(CSC(=O)CCC(=O)O)cc1 + nitric acid, O[N+](=O)[O-] ⇌ COc1ccc(CSC(=O)CCC(=O)O)c([N+](=O)[O-])c1 + water, O: -28.3 | -26.1
COc1ccc(CSC(=O)CCC(=O)O)cc1 + chlorine, ClCl ⇌ COc1ccc(CSC(=O)CCC(=O)O)cc1Cl + hydrogen chloride, Cl: -27.9 | -27.1
COc1ccc(CSC(=O)CCC(=O)O)cc1 + methane, C ⇌ COc1ccc(C)cc1 + CSC(=O)CCC(=O)O: 3.6 | -0.7
COc1ccc(CSC(=O)CCC(=O)O)cc1 + chlorine, ClCl ⇌ COc1ccc(C(Cl)SC(=O)CCC(=O)O)cc1 + hydrogen chloride, Cl: -26.4 | -25.9
COc1ccc(CSC(=O)CCC(=O)O)cc1 + chlorine, ClCl ⇌ O=C(O)CCC(=O)SCc1ccc(OCCl)cc1 + hydrogen chloride, Cl: -29.5 | -27.9
CP(C)CC(=O)SCc1ccc(Cl)cc1 + chlorine, ClCl ⇌ CP(C)CC(=O)SCc1ccc(Cl)c(Cl)c1 + hydrogen chloride, Cl: -27.4 | -26.6
CP(C)CC(=O)SCc1ccc(Cl)cc1 + methane, C ⇌ CC(=O)SCc1ccc(Cl)cc1 + CP(C)C: 4.5 | 0.9
CP(C)CC(=O)SCc1ccc(Cl)cc1 + chlorine, ClCl ⇌ CP(C)C(Cl)C(=O)SCc1ccc(Cl)cc1 + hydrogen chloride, Cl: -25.4 | -24.5
CP(C)CC(=O)SCc1ccc(Cl)cc1 + methane, C ⇌ CCP(C)C + O=CSCc1ccc(Cl)cc1: 13.4 | 9.7
CP(C)CC(=O)SCc1ccc(Cl)cc1 + nitric acid, O[N+](=O)[O-] ⇌ CP(C)CC(=O)SCc1ccc(Cl)cc1[N+](=O)[O-] + water, O: -27.4 | -25.4
CP(C)CC(=O)SCc1ccc(Cl)cc1 + chlorine, ClCl ⇌ CP(C)CC(=O)SC(Cl)c1ccc(Cl)cc1 + hydrogen chloride, Cl: -25.3 | -24.8
CP(C)CC(=O)SCc1ccc(Cl)cc1 + hydrogen peroxide, OO ⇌ CP(C)CC(=O)S(=O)Cc1ccc(Cl)cc1 + water, O: -41.8 | -40.6
CP(C)CC(=O)SCc1ccc(Cl)cc1 + chlorine, ClCl ⇌ CP(C)CC(=O)SCc1ccc(Cl)cc1Cl + hydrogen chloride, Cl: -29.6 | -28.6
CP(C)CSC(=O)CC1CCC1 + methane, C ⇌ ethylcyclobutane, CCC1CCC1 + CP(C)CSC=O: 10.5 | 8.1
CP(C)CSC(=O)CC1CCC1 + chlorine, ClCl ⇌ CP(C)C(Cl)SC(=O)CC1CCC1 + hydrogen chloride, Cl: -25.8 | -25.3
CP(C)CSC(=O)CC1CCC1 + hydrogen, [H][H] ⇌ CCCCCC(=O)SCP(C)C: -31.7 | -24.9
CP(C)CSC(=O)CC1CCC1 + chlorine, ClCl ⇌ CP(C)CSC(=O)C(Cl)C1CCC1 + hydrogen chloride, Cl: -26.3 | -25.6
CP(C)CSC(=O)CC1CCC1 + hydrogen peroxide, OO ⇌ CP(C)CS(=O)C(=O)CC1CCC1 + water, O: -41.5 | -40.2
CP(C)CSC(=O)CC1CCC1 + hydrogen, [H][H] ⇌ CCC(C)CC(=O)SCP(C)C: -33.6 | -25.8
CP(C)CSC(=O)CC1CCC1 + methane, C ⇌ CC(=O)SCP(C)C + methylcyclobutane, CC1CCC1: 3.2 | 0.2
CS(=O)(=O)CC(=O)SCC(N)=O + water, O ⇌ CS(=O)(=O)CC(=O)SCC(=O)O + ammonia, N: 4.8 | 4.8
CS(=O)(=O)CC(=O)SCC(N)=O + hydrogen peroxide, OO ⇌ CS(=O)(=O)CC(=O)S(=O)CC(N)=O + water, O: -39.5 | -38.4
CS(=O)(=O)CC(=O)SCC(N)=O + methane, C ⇌ CC(=O)SCC(N)=O + dimethyl sulfone, CS(C)(=O)=O: 0.4 | -2.6
CS(=O)(=O)CC(=O)SCC(N)=O + methane, C ⇌ CCS(C)(=O)=O + NC(=O)CSC=O: 7.5 | 4.6
CS(=O)(=O)CC(=O)SCC(N)=O + chlorine, ClCl ⇌ CS(=O)(=O)C(Cl)C(=O)SCC(N)=O + hydrogen chloride, Cl: -22.1 | -21.5
CS(=O)(=O)CC(=O)SCC(N)=O + chlorine, ClCl ⇌ NC(=O)CSC(=O)CS(=O)(=O)CCl + hydrogen chloride, Cl: -22.4 | -21.6
CS(=O)CC(=O)SCCCl ⇌ C=CSC(=O)CS(C)=O + hydrogen chloride, Cl: 15.7 | 4.5
CS(=O)CC(=O)SCCCl + methane, C ⇌ chloroethane, CCCl + CSC(=O)CS(C)=O: 2.9 | 0.0
CS(=O)CC(=O)SCCCl + hydrogen peroxide, OO ⇌ CS(=O)CC(=O)S(=O)CCCl + water, O: -41.2 | -39.8
CS(=O)CC(=O)SCCCl + water, O ⇌ CS(=O)CC(=O)SCCO + hydrogen chloride, Cl: 2.6 | 4.2
CS(=O)CC(=O)SCCCl + chlorine, ClCl ⇌ CS(=O)CC(=O)SCC(Cl)Cl + hydrogen chloride, Cl: -26.1 | -25.0
CS(=O)CC(=O)SCCCl + chlorine, ClCl ⇌ CS(=O)C(Cl)C(=O)SCCCl + hydrogen chloride, Cl: -23.0 | -22.4
CS(=O)CC(=O)SCCCl + methane, C ⇌ CCS(C)=O + O=CSCCCl: 7.4 | 4.7
CS(=O)CSC(=O)CC(C)(C)C + methane, C ⇌ CCC(C)(C)C + CS(=O)CSC=O: 11.2 | 8.4
CS(=O)CSC(=O)CC(C)(C)C + chlorine, ClCl ⇌ CS(=O)CSC(=O)CC(C)(C)CCl + hydrogen chloride, Cl: -28.5 | -27.8
CS(=O)CSC(=O)CC(C)(C)C + chlorine, ClCl ⇌ CS(=O)C(Cl)SC(=O)CC(C)(C)C + hydrogen chloride, Cl: -25.4 | -24.7
CS(=O)CSC(=O)CC(C)(C)C + hydrogen peroxide, OO ⇌ CS(=O)CS(=O)C(=O)CC(C)(C)C + water, O: -42.5 | -40.8
CS(=O)CSC(=O)CC(C)(C)C + methane, C ⇌ ethane, CC + CC(C)CC(=O)SCS(C)=O: 5.4 | 3.4
CS(=O)CSC(=O)CC1CCC1 + chlorine, ClCl ⇌ CS(=O)CSC(=O)CC1CC(Cl)C1 + hydrogen chloride, Cl: -32.0 | -31.2
CS(=O)CSC(=O)CC1CCC1 + methane, C ⇌ ethylcyclobutane, CCC1CCC1 + CS(=O)CSC=O: 10.1 | 8.0
CS(=O)CSC(=O)CC1CCC1 + chlorine, ClCl ⇌ CS(=O)C(Cl)SC(=O)CC1CCC1 + hydrogen chloride, Cl: -25.1 | -24.2
CS(=O)CSC(=O)CC1CCC1 + hydrogen peroxide, OO ⇌ CS(=O)CS(=O)C(=O)CC1CCC1 + water, O: -39.5 | -38.3
CS(=O)CSC(=O)CC1CCC1 + methane, C ⇌ CC(=O)SCS(C)=O + methylcyclobutane, CC1CCC1: 2.5 | -0.3
CS(=O)CSC(=O)CC1CCC1 + hydrogen, [H][H] ⇌ CCC(C)CC(=O)SCS(C)=O: -35.4 | -28.1
CS(=O)CSC(=O)CC1CCC1 + hydrogen, [H][H] ⇌ CCCCCC(=O)SCS(C)=O: -33.7 | -26.2
CS(=O)CSC(=O)CCN + methane, C ⇌ CCCN + CS(=O)CSC=O: 12.6 | 9.7
CS(=O)CSC(=O)CCN + hydrogen peroxide, OO ⇌ CS(=O)CS(=O)C(=O)CCN + water, O: -40.2 | -39.5
CS(=O)CSC(=O)CCN + chlorine, ClCl ⇌ CS(=O)C(Cl)SC(=O)CCN + hydrogen chloride, Cl: -23.9 | -23.7
CS(=O)CSC(=O)CCN + methane, C ⇌ CCC(=O)SCS(C)=O + methylamine, CN: 6.9 | 3.6
CS(=O)CSC(=O)CCN + chlorine, ClCl ⇌ CS(=O)CSC(=O)CC(N)Cl + hydrogen chloride, Cl: -32.1 | -31.7